## Conformers, calculated (isolated molecules, atoms numbered as in the SMILES, hydrogens last, machine-learned potential, ±0.4 kJ/mol)

### CC[C@@H]1C[C@H](N(C)C)O[C@@]1(Br)N(C)B(O)OC(C)=O

{"conformer": "1", "shape": "C1-C2-C3-C4 -73°; C4-C5-N6-C7 171°; O9-C10-N12-C13 160°; C10-N12-B14-O15 -179°; N12-B14-O15-H38 -180°; hydrogen bond O15-H···O19 1.85 Å", "delta_e_kj_per_mol": 0.0}
{"conformer": "2", "shape": "C1-C2-C3-C4 -69°; C4-C5-N6-C7 171°; O9-C10-N12-C13 170°; C10-N12-B14-O15 5°; N12-B14-O15-H38 1°; hydrogen bond O15-H···O9 1.84 Å", "delta_e_kj_per_mol": 10.5}
{"conformer": "3", "shape": "C1-C2-C3-C4 9°; C4-C5-N6-C7 171°; O9-C10-N12-C13 158°; C10-N12-B14-O15 -178°; N12-B14-O15-H38 179°; hydrogen bond O15-H···O19 1.85 Å", "delta_e_kj_per_mol": 10.6}
{"conformer": "4", "shape": "C1-C2-C3-C4 12°; C4-C5-N6-C7 -54°; O9-C10-N12-C13 164°; C10-N12-B14-O15 0°; N12-B14-O15-H38 180°; hydrogen bond O15-H···O19 1.86 Å", "delta_e_kj_per_mol": 35.4}

### CC[C@@H]1C[C@](N(C)C2CC2)(C(C)(C)CC(F)(F)F)CS1

{"conformer": "1", "shape": "C1-C2-C3-C4 54°; C4-C5-N6-C7 -28°; C5-N6-C8-C9 83°; C4-C5-C11-C12 -167°; C5-C11-C14-C15 -175°", "delta_e_kj_per_mol": 0.0}
{"conformer": "2", "shape": "C1-C2-C3-C4 -67°; C4-C5-N6-C7 148°; C5-N6-C8-C9 -156°; C4-C5-C11-C12 172°; C5-C11-C14-C15 152°", "delta_e_kj_per_mol": 3.6}
{"conformer": "3", "shape": "C1-C2-C3-C4 -64°; C4-C5-N6-C7 143°; C5-N6-C8-C9 -150°; C4-C5-C11-C12 54°; C5-C11-C14-C15 -103°", "delta_e_kj_per_mol": 5.1}
{"conformer": "4", "shape": "C1-C2-C3-C4 -65°; C4-C5-N6-C7 142°; C5-N6-C8-C9 77°; C4-C5-C11-C12 46°; C5-C11-C14-C15 176°", "delta_e_kj_per_mol": 5.7}
{"conformer": "5", "shape": "C1-C2-C3-C4 -180°; C4-C5-N6-C7 -65°; C5-N6-C8-C9 -150°; C4-C5-C11-C12 172°; C5-C11-C14-C15 -165°", "delta_e_kj_per_mol": 7.7}

### CC[C@@H]1C[C@@H](N(N)C#N)[C@@H](O)S[C@@]1(C)O

{"conformer": "1", "shape": "C1-C2-C3-C4 -50°; C4-C5-N6-N7 -180°; C5-N6-N7-H25 106°; C5-C10-O11-H28 73°; S12-C13-O15-H32 -63°; C2 on C3 axial; N6 on C5 equatorial; O11 on C10 axial; C14 on C13 equatorial; O15 on C13 axial; hydrogen bond O11-H···O15 2.04 Å", "delta_e_kj_per_mol": 0.0}
{"conformer": "2", "shape": "C1-C2-C3-C4 -134°; C4-C5-N6-N7 52°; C5-N6-N7-H25 40°; C5-C10-O11-H28 -175°; S12-C13-O15-H32 46°; C2 on C3 axial; N6 on C5 equatorial; O11 on C10 axial; C14 on C13 equatorial; O15 on C13 axial; hydrogen bond N7-H···O11 2.17 Å; hydrogen bond O15-H···O11 2.04 Å", "delta_e_kj_per_mol": 6.1}
{"conformer": "3", "shape": "C1-C2-C3-C4 67°; C4-C5-N6-N7 178°; C5-N6-N7-H25 144°; C5-C10-O11-H28 72°; S12-C13-O15-H32 -58°; C2 on C3 axial; N6 on C5 equatorial; O11 on C10 axial; C14 on C13 equatorial; O15 on C13 axial; hydrogen bond O11-H···O15 2.08 Å", "delta_e_kj_per_mol": 9.3}
{"conformer": "4", "shape": "C1-C2-C3-C4 -135°; C4-C5-N6-N7 49°; C5-N6-N7-H25 -157°; C5-C10-O11-H28 83°; S12-C13-O15-H32 178°; C2 on C3 axial; N6 on C5 equatorial; O11 on C10 axial; C14 on C13 equatorial; O15 on C13 axial; hydrogen bond O11-H···O15 2.00 Å", "delta_e_kj_per_mol": 11.2}
{"conformer": "5", "shape": "C1-C2-C3-C4 -135°; C4-C5-N6-N7 51°; C5-N6-N7-H25 63°; C5-C10-O11-H28 86°; S12-C13-O15-H32 -178°; C2 on C3 axial; N6 on C5 equatorial; O11 on C10 axial; C14 on C13 equatorial; O15 on C13 axial; hydrogen bond N7-H···O11 2.26 Å; hydrogen bond O11-H···O15 1.98 Å", "delta_e_kj_per_mol": 17.6}